Reaction energies, computed (gas phase, 298.15 K, from a machine-learned potential, ±0.9 kcal/mol):

reaction: heat of reaction (kcal/mol)
COC1CN(c2ccccc2)CCO1 + O[N+](=O)[O-] -> COC1CN(c2cccc([N+](=O)[O-])c2)CCO1 + O: -31.5
COC1CN(c2ccccc2)CCO1 + ClCl -> COC1CN(c2cccc(Cl)c2)CCO1 + Cl: -29.9
COC1CN(c2ccccc2)CCO1 + ClCl -> COC1(Cl)CN(c2ccccc2)CCO1 + Cl: -35.2
COC1CN(c2ccccc2)CCO1 + O[N+](=O)[O-] -> COC1CN(c2ccc([N+](=O)[O-])cc2)CCO1 + O: -32.2